Geometry, calculated (gas phase, Å, at the energy minimum)

COc1ccc([C@@H](N)C(=O)NCC(F)(F)F)cc1, C11H13F3N2O2

31
COc1ccc([C@@H](N)C(=O)NCC(F)(F)F)cc1
C -2.8308 3.3884 2.9727
O -2.1274 2.1861 3.2183
C -1.2612 1.7739 2.2557
C -1.0205 2.4587 1.0678
C -0.1055 1.9428 0.1531
C 0.5720 0.7561 0.4004
C 1.5184 0.2023 -0.6413
N 2.5355 -0.6477 -0.0260
C 0.6942 -0.5922 -1.6569
O 0.0860 -0.0397 -2.5533
N 0.6708 -1.9301 -1.4322
C -0.0843 -2.8166 -2.2653
C 0.8185 -3.6728 -3.1221
F 0.0984 -4.5106 -3.8730
F 1.6418 -4.4164 -2.3667
F 1.5815 -2.9447 -3.9357
C 0.3136 0.0751 1.5926
C -0.5884 0.5792 2.5143
H -2.1460 4.2315 2.8678
H -3.4670 3.5445 3.8370
H -3.4475 3.3084 2.0762
H -1.5284 3.3833 0.8422
H 0.0706 2.4711 -0.7744
H 1.9308 1.0404 -1.2077
H 2.9412 -0.1745 0.7706
H 3.2845 -0.8264 -0.6827
H 1.2386 -2.2722 -0.6732
H -0.7095 -2.2158 -2.9220
H -0.7095 -3.4861 -1.6765
H 0.8212 -0.8567 1.7998
H -0.7916 0.0608 3.4403

Rotational constants (GHz): 1.045, 0.154, 0.152

COc1ccc([C@@H](N)C(=O)NC[C@@H]2CO2)cc1, C12H16N2O3

33
COc1ccc([C@@H](N)C(=O)NC[C@@H]2CO2)cc1
C -3.8680 1.9200 -3.4191
O -4.0963 0.9865 -2.3829
C -3.0027 0.3739 -1.8556
C -1.6951 0.6050 -2.2668
C -0.6488 -0.0887 -1.6555
C -0.8905 -1.0149 -0.6507
C 0.2330 -1.7577 0.0378
N 1.4134 -1.8309 -0.8207
C 0.5541 -1.0344 1.3493
O -0.1275 -1.2134 2.3450
N 1.6006 -0.1847 1.2817
C 2.0126 0.6287 2.4006
C 3.3700 0.2256 2.8921
C 4.3383 1.2217 3.3387
O 4.4591 0.6150 2.0479
C -2.2109 -1.2293 -0.2432
C -3.2558 -0.5455 -0.8346
H -4.8454 2.2880 -3.7122
H -3.3844 1.4487 -4.2765
H -3.2555 2.7541 -3.0721
H -1.4718 1.3148 -3.0479
H 0.3660 0.1058 -1.9739
H -0.1457 -2.7362 0.3436
H 1.1435 -2.1462 -1.7435
H 2.0686 -2.5082 -0.4530
H 2.1047 -0.1511 0.4097
H 1.2690 0.4928 3.1845
H 2.0349 1.6796 2.1085
H 3.4524 -0.7864 3.2728
H 5.1066 0.9420 4.0469
H 4.0620 2.2686 3.3234
H -2.4119 -1.9335 0.5528
H -4.2784 -0.7097 -0.5269

Rotational constants (GHz): 1.006, 0.186, 0.178

COc1ccc([C@@H](N)C(=O)NC[C@H]2CO2)cc1, C12H16N2O3

33
COc1ccc([C@@H](N)C(=O)NC[C@H]2CO2)cc1
C -2.6730 3.2891 2.1243
O -1.2734 3.1368 2.2632
C -0.7482 1.9335 1.9146
C 0.6339 1.8093 2.0579
C 1.2579 0.6174 1.7268
C 0.5269 -0.4714 1.2464
C 1.2241 -1.7398 0.8202
N 0.4558 -2.9214 1.1793
C 1.4726 -1.8259 -0.6934
O 1.6551 -2.9070 -1.2302
N 1.5341 -0.6481 -1.3555
C 1.6934 -0.6026 -2.7878
C 0.3834 -0.4158 -3.5089
C -0.8891 -0.8417 -2.9411
O -0.5058 0.5427 -2.9322
C -0.8512 -0.3366 1.1178
C -1.4944 0.8543 1.4454
H -3.2111 2.5735 2.7480
H -2.8977 4.2972 2.4549
H -2.9812 3.1687 1.0845
H 1.1946 2.6527 2.4342
H 2.3310 0.5295 1.8434
H 2.2329 -1.7296 1.2578
H 0.8235 -3.7107 0.6620
H 0.5432 -3.1111 2.1676
H 1.1907 0.1749 -0.8886
H 2.3610 0.2197 -3.0471
H 2.1542 -1.5376 -3.1003
H 0.4643 -0.3496 -4.5887
H -1.7105 -1.0786 -3.6039
H -0.9043 -1.3151 -1.9683
H -1.4278 -1.1817 0.7682
H -2.5647 0.9252 1.3295

Rotational constants (GHz): 0.672, 0.307, 0.248

COc1ccc([C@@H](N)C(=O)NCCC(C)=O)cc1, C13H18N2O3

36
COc1ccc([C@@H](N)C(=O)NCCC(C)=O)cc1
C -3.9231 2.0341 -0.9958
O -2.6439 2.6323 -1.0741
C -1.6618 2.0808 -0.3112
C -0.4058 2.6861 -0.4073
C 0.6577 2.1961 0.3285
C 0.4974 1.0951 1.1761
C 1.6976 0.5263 1.9055
N 1.2755 -0.2370 3.0744
C 2.4190 -0.3701 0.8968
O 3.2222 0.0940 0.1020
N 2.0303 -1.6624 0.9088
C 2.2898 -2.5126 -0.2365
C 1.4877 -2.0594 -1.4461
C -0.0057 -2.0995 -1.2041
C -0.8577 -1.3314 -2.1769
O -0.4845 -2.7024 -0.2660
C -0.7529 0.4962 1.2566
C -1.8368 0.9833 0.5238
H -4.5644 2.6113 -1.6532
H -3.8948 0.9962 -1.3329
H -4.3152 2.0722 0.0217
H -0.2899 3.5378 -1.0620
H 1.6315 2.6589 0.2378
H 2.3910 1.3411 2.1277
H 2.0801 -0.5178 3.6190
H 0.6924 0.3386 3.6680
H 1.2601 -1.8902 1.5173
H 2.0252 -3.5301 0.0387
H 3.3522 -2.4731 -0.4663
H 1.6997 -2.6948 -2.3116
H 1.7800 -1.0457 -1.7278
H -0.5271 -1.4983 -3.2016
H -0.7397 -0.2666 -1.9629
H -1.9016 -1.6070 -2.0613
H -0.8923 -0.3718 1.8850
H -2.7922 0.4897 0.6098

Rotational constants (GHz): 0.588, 0.323, 0.257

COc1ccc([C@@H](N)C(=O)NCOC(C)=O)cc1, C12H16N2O4

34
COc1ccc([C@@H](N)C(=O)NCOC(C)=O)cc1
C -5.4510 0.6058 1.7871
O -4.8431 1.4472 0.8273
C -3.4901 1.3773 0.7176
C -2.9149 2.2182 -0.2383
C -1.5449 2.2247 -0.4202
C -0.7160 1.3967 0.3425
C 0.7748 1.3929 0.0876
N 1.5076 0.9725 1.2788
C 1.0495 0.4452 -1.0827
O 0.9023 0.8054 -2.2344
N 1.4049 -0.8141 -0.7148
C 1.6542 -1.8304 -1.6721
O 3.0525 -1.9606 -1.9960
C 3.8046 -2.4689 -1.0042
C 5.2351 -2.6112 -1.4251
O 3.3591 -2.7694 0.0763
C -1.2983 0.5575 1.2825
C -2.6800 0.5441 1.4809
H -5.2659 -0.4462 1.5638
H -6.5153 0.8063 1.7293
H -5.0922 0.8310 2.7930
H -3.5616 2.8571 -0.8221
H -1.1061 2.8698 -1.1695
H 1.0604 2.3822 -0.2783
H 2.4932 1.1753 1.1742
H 1.1783 1.4905 2.0827
H 1.5628 -0.9896 0.2646
H 1.1802 -1.5557 -2.6067
H 1.3011 -2.7871 -1.2990
H 5.8384 -2.8902 -0.5690
H 5.3069 -3.3787 -2.1935
H 5.5887 -1.6782 -1.8569
H -0.6760 -0.1015 1.8719
H -3.0991 -0.1177 2.2227

Rotational constants (GHz): 1.025, 0.162, 0.157

COc1ccc([C@@H](N)C(=O)NC[N+](=O)[O-])cc1, C10H13N3O4

30
COc1ccc([C@@H](N)C(=O)NC[N+](=O)[O-])cc1
C -1.1146 5.0350 0.7728
O -0.3488 4.0476 1.4359
C -0.1038 2.8982 0.7557
C -0.5444 2.6389 -0.5385
C -0.2284 1.4207 -1.1379
C 0.5173 0.4595 -0.4699
C 0.8044 -0.8688 -1.1313
N 2.1078 -1.3878 -0.7192
C -0.2935 -1.8577 -0.7452
O -1.3463 -1.9270 -1.3419
N -0.0040 -2.6201 0.3564
C -0.8321 -3.7065 0.6764
N -0.5225 -4.9449 -0.1685
O 0.4074 -4.8992 -0.9516
O -1.2461 -5.9031 0.0343
C 0.9482 0.7321 0.8318
C 0.6465 1.9383 1.4380
H -1.2134 5.8562 1.4743
H -0.6102 5.3852 -0.1292
H -2.1046 4.6577 0.5122
H -1.1229 3.3643 -1.0886
H -0.5785 1.2201 -2.1417
H 0.7011 -0.7431 -2.2113
H 2.3862 -2.1514 -1.3233
H 2.8070 -0.6619 -0.8035
H 0.9638 -2.6121 0.6407
H -1.8710 -3.4838 0.4595
H -0.7090 -4.0397 1.7011
H 1.5258 -0.0061 1.3706
H 0.9785 2.1592 2.4422

Rotational constants (GHz): 1.323, 0.183, 0.180